Calculated deprotonation enthalpies (gas phase, 298.15 K, from a machine-learned potential, ±0.4 kcal/mol)

**SC1CCN(Cl)C1**

ion formed,atom,deprotonation enthalpy (kcal/mol)
[S-]C1CCN(Cl)C1,S,344.5

**SC1CCN(S)C1**

ion formed,atom,deprotonation enthalpy (kcal/mol)
[S-]C1CCN(S)C1,S,346.3
[S-]N1CCC(S)C1,S,348.8

**SC1CCN(c2ccccc2)C1**

ion formed,atom,deprotonation enthalpy (kcal/mol)
[S-]C1CCN(c2ccccc2)C1,S,344.1

**SC1CCNC1**

ion formed,atom,deprotonation enthalpy (kcal/mol)
[S-]C1CCNC1,S,348.1
SC1CC[N-]C1,N,382.7

**SN1CCC(c2ccccc2)C1**

ion formed,atom,deprotonation enthalpy (kcal/mol)
[S-]N1CCC(c2ccccc2)C1,S,349.5

**SN1CCCC1**

ion formed,atom,deprotonation enthalpy (kcal/mol)
[S-]N1CCCC1,S,353.9